Distorted molecules, calculated positions (pm) and forces (nN, ±0.014). Atoms in the order of the SMILES, hydrogens last

C#CC[C@H](S)c1ccccc1

Energy above the relaxed shape: 35 zJ

atom  x (pm)  y (pm)  z (pm)  Fx (nN)  Fy (nN)  Fz (nN)
C1    67.2    142.1   407.1   0.155    -0.022   -0.076
C2    21.2    117.9   299.0   -0.288   -0.176   -0.077
C3    -32.0   84.8    168.3   0.695    -0.640   0.001
C4    70.6    10.2    83.0    0.529    -0.656   -1.054
S5    217.1   114.7   43.6    -0.953   -0.865   -2.347
C6    9.7     -35.8   -47.8   -0.904   1.980    -1.994
C7    -41.8   63.5    -140.3  1.211    -2.816   2.262
C8    -100.5  24.9    -257.7  0.080    -1.038   -0.178
C9    -106.8  -112.1  -287.7  -1.536   0.012    -3.432
C10   -55.7   -208.6  -204.9  0.052    -0.382   0.742
C11   1.5     -170.0  -83.3   0.408    0.503    0.548
H12   111.8   162.5   499.6   0.295    0.233    0.897
H13   -117.6  18.9    178.1   -0.505   0.139    0.093
H14   -59.6   176.2   118.2   -0.483   0.343    -0.425
H15   106.6   -80.3   132.6   -0.103   0.424    0.403
H16   246.0   142.5   165.8   0.574    0.573    2.461
H17   -29.7   165.6   -115.8  0.023    1.462    0.332
H18   -138.7  99.0    -326.0  -0.094   -0.045   -0.180
H19   -152.5  -143.7  -385.9  0.816    0.632    1.943
H20   -62.4   -313.9  -231.3  0.102    0.436    0.053
H21   43.3    -244.2  -16.5   -0.076   -0.099   0.026

C#CCCC(=N)OCC(F)F

Energy above the relaxed shape: 1483 zJ

atom  x (pm)  y (pm)  z (pm)  Fx (nN)  Fy (nN)  Fz (nN)
C1    -28.5   -237.1  201.2   -13.264  13.644   -12.305
C2    -109.0  -151.8  120.4   17.718   -17.926  16.848
C3    -199.8  -87.2   48.9    -5.600   5.077    0.679
C4    -162.2  -85.3   -86.4   -2.733   30.324   1.944
C5    -19.7   -9.2    -115.5  7.620    0.242    2.901
N6    112.5   -61.9   -148.9  -11.294  1.421    1.801
O7    -13.8   134.6   -57.3   -13.091  -13.049  -5.019
C8    105.4   177.6   -58.7   -0.568   7.964    11.722
C9    161.4   142.5   71.4    9.704    4.120    -3.265
F10   106.5   194.3   174.5   -2.484   -0.021   2.094
F11   295.3   230.5   62.8    -3.274   -3.471   0.386
H12   35.2    -303.7  243.4   2.649    -2.305   1.684
H13   -296.5  -136.5  55.9    -0.732   0.856    0.653
H14   -189.8  16.0    88.3    -2.043   -0.184   -0.473
H15   -236.6  -6.1    -156.8  2.801    -4.101   3.162
H16   -142.0  -153.2  -132.1  4.505    -24.022  -14.256
H17   92.2    -164.7  -168.8  0.440    2.409    0.218
H18   153.7   176.3   -138.0  8.059    -2.227   -10.973
H19   82.9    280.5   -48.6   1.014    3.140    0.474
H20   192.8   42.1    73.3    0.571    -1.886   1.724